**Conformers of OC[C@@H]1CC[C@@H](OC(F)(F)F)C[C@@](/C=N/O)(Sc2ccco2)CC1 (computed, isolated molecules, atoms numbered as in the SMILES, hydrogens last, machine-learned potential, ±0.1 kcal/mol)**

conformer: shape | energy above the lowest (kcal/mol)
1: H25-O1-C2-C3 179°; O1-C2-C3-C4 72°; C5-C6-O7-C8 -92°; C6-O7-C8-F9 -57°; C12-C13-C14-N15 3° | 0.00
2: H25-O1-C2-C3 -178°; O1-C2-C3-C4 65°; C5-C6-O7-C8 -105°; C6-O7-C8-F9 -63°; C12-C13-C14-N15 -134° | 1.47
3: H25-O1-C2-C3 -64°; O1-C2-C3-C4 -166°; C5-C6-O7-C8 -111°; C6-O7-C8-F9 178°; C12-C13-C14-N15 -8° | 1.50
4: H25-O1-C2-C3 179°; O1-C2-C3-C4 -173°; C5-C6-O7-C8 -96°; C6-O7-C8-F9 179°; C12-C13-C14-N15 3° | 2.06
5: H25-O1-C2-C3 -66°; O1-C2-C3-C4 -168°; C5-C6-O7-C8 -69°; C6-O7-C8-F9 -40°; C12-C13-C14-N15 -133° | 2.56